## Calculated conformers (isolated molecules, atoms numbered as in the SMILES, hydrogens last, ±0.4 kJ/mol)

### C#Cc1cccc(CC=C)c1

conformer: shape | relative energy (kJ/mol)
1: C6-C7-C8-C9 89°; C7-C8-C9-C10 0° | 0.0
2: C6-C7-C8-C9 -57°; C7-C8-C9-C10 118° | 0.3
3: C6-C7-C8-C9 99°; C7-C8-C9-C10 120° | 1.1

### CC(=O)NNC(=S)Nc1ccc(C#N)cc1

1: C1-C2-N4-N5 174°; C2-N4-N5-C6 -157°; N4-N5-C6-S7 -6°; N5-C6-N8-C9 -1°; C6-N8-C9-C10 -140° | 0.0
2: C1-C2-N4-N5 -174°; C2-N4-N5-C6 142°; N4-N5-C6-S7 10°; N5-C6-N8-C9 9°; C6-N8-C9-C10 -141° | 0.3
3: C1-C2-N4-N5 -18°; C2-N4-N5-C6 115°; N4-N5-C6-S7 173°; N5-C6-N8-C9 -179°; C6-N8-C9-C10 -6° | 4.5
4: C1-C2-N4-N5 178°; C2-N4-N5-C6 84°; N4-N5-C6-S7 137°; N5-C6-N8-C9 177°; C6-N8-C9-C10 -21°; hydrogen bond N8-H···O3 1.89 Å | 6.2

### O=CN(C(=O)O)C1CCC1

1: O1-C2-N3-C4 0°; C2-N3-C4-O5 180°; N3-C4-O6-H12 0°; C2-N3-C7-C8 -124°; hydrogen bond O6-H···O1 1.64 Å | 0.0
2: O1-C2-N3-C4 5°; C2-N3-C4-O5 174°; N3-C4-O6-H12 3°; C2-N3-C7-C8 124°; hydrogen bond O6-H···O1 1.65 Å | 0.6
3: O1-C2-N3-C4 -180°; C2-N3-C4-O5 180°; N3-C4-O6-H12 180°; C2-N3-C7-C8 -125° | 3.6
4: O1-C2-N3-C4 180°; C2-N3-C4-O5 180°; N3-C4-O6-H12 180°; C2-N3-C7-C8 55° | 5.6
5: O1-C2-N3-C4 -180°; C2-N3-C4-O5 0°; N3-C4-O6-H12 -180°; C2-N3-C7-C8 124° | 6.5

### CCC[C@@H](C=O)CCCl

1: C1-C2-C3-C4 177°; C2-C3-C4-C5 -68°; C3-C4-C5-O6 123°; C3-C4-C7-C8 165°; C4-C7-C8-Cl9 -65° | 0.0
2: C1-C2-C3-C4 -56°; C2-C3-C4-C5 173°; C3-C4-C5-O6 119°; C3-C4-C7-C8 170°; C4-C7-C8-Cl9 -64° | 0.2
3: C1-C2-C3-C4 -178°; C2-C3-C4-C5 166°; C3-C4-C5-O6 116°; C3-C4-C7-C8 172°; C4-C7-C8-Cl9 -64° | 0.2
4: C1-C2-C3-C4 177°; C2-C3-C4-C5 -67°; C3-C4-C5-O6 124°; C3-C4-C7-C8 164°; C4-C7-C8-Cl9 -177° | 4.6
5: C1-C2-C3-C4 -178°; C2-C3-C4-C5 165°; C3-C4-C5-O6 119°; C3-C4-C7-C8 169°; C4-C7-C8-Cl9 -176° | 5.0

### C#Cc1[nH]c(Cc2cc3ccncc3cc2B(O)O)cc1C#N

1: N4-C5-C6-C7 42°; C5-C6-C7-C8 -109°; C15-C16-B17-O18 -154°; C16-B17-O18-H33 -179°; C16-B17-O19-H34 -177° | 0.0
2: N4-C5-C6-C7 -37°; C5-C6-C7-C8 97°; C15-C16-B17-O18 40°; C16-B17-O18-H33 6°; C16-B17-O19-H34 3° | 0.6
3: N4-C5-C6-C7 167°; C5-C6-C7-C8 98°; C15-C16-B17-O18 48°; C16-B17-O18-H33 5°; C16-B17-O19-H34 5° | 2.3
4: N4-C5-C6-C7 159°; C5-C6-C7-C8 113°; C15-C16-B17-O18 158°; C16-B17-O18-H33 179°; C16-B17-O19-H34 178° | 2.3

### C[C@@H](C=O)C[SiH3]

1: C1-C2-C3-O4 1°; C1-C2-C5-Si6 64° | 0.0
2: C1-C2-C3-O4 132°; C1-C2-C5-Si6 -52° | 2.5
3: C1-C2-C3-O4 -118°; C1-C2-C5-Si6 68° | 2.6
4: C1-C2-C3-O4 -4°; C1-C2-C5-Si6 -59° | 3.9
5: C1-C2-C3-O4 5°; C1-C2-C5-Si6 172° | 4.2